Computed effects of one substituent (gas phase, 298.15 K, machine-learned potential, ±2 kJ/mol)

Bond dissociation enthalpy

substituent: molecule, product, bond dissociation enthalpy (kJ/mol)
tert-butyl: CCN(C)C(=O)CC(C)(C)C, [CH2]C + C[N]C(=O)CC(C)(C)C, 370
cyclopropyl: CCN(C)C(=O)CC1CC1, [CH2]C + C[N]C(=O)CC1CC1, 371
methyl: CCC(=O)N(C)CC, CCC(=O)[N]C + [CH2]C, 372
amino: CCN(C)C(=O)CN, [CH2]C + C[N]C(=O)CN, 372
acetoxy: CCN(C)C(=O)COC(C)=O, [CH2]C + C[N]C(=O)COC(C)=O, 372
isopropyl: CCN(C)C(=O)CC(C)C, [CH2]C + C[N]C(=O)CC(C)C, 373
mercapto: CCN(C)C(=O)CS, [CH2]C + C[N]C(=O)CS, 373
trifluoromethyl: CCN(C)C(=O)CC(F)(F)F, [CH2]C + C[N]C(=O)CC(F)(F)F, 374
bromo: CCN(C)C(=O)CBr, [CH2]C + C[N]C(=O)CBr, 375
ethynyl: C#CCC(=O)N(C)CC, C#CCC(=O)[N]C + [CH2]C, 375
vinyl: C=CCC(=O)N(C)CC, C=CCC(=O)[N]C + [CH2]C, 376
aminomethyl: CCN(C)C(=O)CCN, [CH2]C + C[N]C(=O)CCN, 376
methoxy: CCN(C)C(=O)COC, [CH2]C + C[N]C(=O)COC, 376
fluoro: CCN(C)C(=O)CF, [CH2]C + C[N]C(=O)CF, 377
dimethylamino: CCN(C)C(=O)CN(C)C, [CH2]C + C[N]C(=O)CN(C)C, 377
methoxycarbonyl: CCN(C)C(=O)CC(=O)OC, [CH2]C + C[N]C(=O)CC(=O)OC, 378
cyano: CCN(C)C(=O)CC#N, [CH2]C + C[N]C(=O)CC#N, 379
formyl: CCN(C)C(=O)CC=O, [CH2]C + C[N]C(=O)CC=O, 379
acetamido: CCN(C)C(=O)CNC(C)=O, [CH2]C + C[N]C(=O)CNC(C)=O, 380
acetyl: CCN(C)C(=O)CC(C)=O, [CH2]C + C[N]C(=O)CC(C)=O, 381

dimethylphosphino: CP(C)c1ncccc1C(F)(F)F, CP(C)c1ncc[c]c1C(F)(F)F + [H], 473
2-thienyl: FC(F)(F)c1cccnc1-c1cccs1, FC(F)(F)c1[c]ccnc1-c1cccs1 + [H], 473
4-chlorophenyl: FC(F)(F)c1cccnc1-c1ccc(Cl)cc1, FC(F)(F)c1[c]ccnc1-c1ccc(Cl)cc1 + [H], 474
acetyl: CC(=O)c1ncccc1C(F)(F)F, CC(=O)c1ncc[c]c1C(F)(F)F + [H], 475
H: FC(F)(F)c1cccnc1, FC(F)(F)c1[c]ccnc1 + [H], 475
amino: Nc1ncccc1C(F)(F)F, Nc1ncc[c]c1C(F)(F)F + [H], 475
acetamido: CC(=O)Nc1ncccc1C(F)(F)F, CC(=O)Nc1ncc[c]c1C(F)(F)F + [H], 476
bromo: FC(F)(F)c1cccnc1Br, FC(F)(F)c1[c]ccnc1Br + [H], 476
carboxy: O=C(O)c1ncccc1C(F)(F)F, O=C(O)c1ncc[c]c1C(F)(F)F + [H], 477
acetoxy: CC(=O)Oc1ncccc1C(F)(F)F, CC(=O)Oc1ncc[c]c1C(F)(F)F + [H], 478
cyano: N#Cc1ncccc1C(F)(F)F, N#Cc1ncc[c]c1C(F)(F)F + [H], 479
nitrooxy: O=[N+]([O-])Oc1ncccc1C(F)(F)F, O=[N+]([O-])Oc1ncc[c]c1C(F)(F)F + [H], 479

Deprotonation enthalpy

substituent: molecule, product, deprotonation enthalpy (kJ/mol)
cyano: C#CCOC(=O)C(N)C#N, C#CCOC(=O)C([NH-])C#N, 1537
acetamido: C#CCOC(=O)C(N)NC(C)=O, C#CCOC(=O)C([NH-])NC(C)=O, 1550
carbamoyl: C#CCOC(=O)C(N)C(N)=O, C#CCOC(=O)C([NH-])C(N)=O, 1552
trifluoromethyl: C#CCOC(=O)C(N)C(F)(F)F, C#CCOC(=O)C([NH-])C(F)(F)F, 1555
hydroxy: C#CCOC(=O)C(N)O, C#CCOC(=O)C([NH-])O, 1560
hydroxymethyl: C#CCOC(=O)C(N)CO, C#CCOC(=O)C([NH-])CO, 1566
methoxy: C#CCOC(=O)C(N)OC, C#CCOC(=O)C([NH-])OC, 1573
amino: C#CCOC(=O)C(N)N, C#CCOC(=O)C([NH-])N, 1581
ethynyl: C#CCOC(=O)C(N)C#C, C#CCOC(=O)C([NH-])C#C, 1581
phenyl: C#CCOC(=O)C(N)c1ccccc1, C#CCOC(=O)C([NH-])c1ccccc1, 1585
aminomethyl: C#CCOC(=O)C(N)CN, C#CCOC(=O)C([NH-])CN, 1586
methoxycarbonyl: C#CCOC(=O)C(N)C(=O)OC, C#CCOC(=O)C([NH-])C(=O)OC, 1587
dimethylamino: C#CCOC(=O)C(N)N(C)C, C#CCOC(=O)C([NH-])N(C)C, 1588
benzyl: C#CCOC(=O)C(N)Cc1ccccc1, C#CCOC(=O)C([NH-])Cc1ccccc1, 1588
vinyl: C#CCOC(=O)C(N)C=C, C#CCOC(=O)C([NH-])C=C, 1596
cyclopropyl: C#CCOC(=O)C(N)C1CC1, C#CCOC(=O)C([NH-])C1CC1, 1597
tert-butyl: C#CCOC(=O)C(N)C(C)(C)C, C#CCOC(=O)C([NH-])C(C)(C)C, 1598
isopropyl: C#CCOC(=O)C(N)C(C)C, C#CCOC(=O)C([NH-])C(C)C, 1600
H: C#CCOC(=O)CN, C#CCOC(=O)C[NH-], 1605
methyl: C#CCOC(=O)C(C)N, C#CCOC(=O)C(C)[NH-], 1607